Computed forces (±0.009 eV/Å), one bond to hydrogen stretched or pressed. Atoms in the order of the SMILES, hydrogens last

molecule,bond,relaxed length (Å),length (Å),"force on H, away from its neighbour (eV/Å)",energy above the relaxed shape (eV)
COc1ccc(/C=C\C=C\C(C)C)cc1,C13–H31,1.091,1.004,3.690,0.148
CC[C@H](C#N)c1ccc([N+](=O)[O-])cc1,C3–H20,1.092,0.960,6.311,0.365
O=C(Nc1ccc([N+](=O)[O-])cc1)N[C@H]1CO1,C15–H25,1.081,0.995,3.868,0.154
C=CO[C@H](/C=C/C(F)(F)F)C1CC1,C13–H23,1.079,1.187,-2.768,0.165